**Conformers (calculated, isolated molecules, atoms numbered as in the SMILES, hydrogens last, ±0.1 kcal/mol)**

**O=C(O)CNC(=O)Nc1ccco1**

conformer,shape,relative energy (kcal/mol)
1,O1-C2-O3-H14 -1°; O1-C2-C4-N5 -4°; C2-C4-N5-C6 165°; C4-N5-C6-O7 6°; N5-C6-N8-C9 -17°,0.00
2,O1-C2-O3-H14 178°; O1-C2-C4-N5 124°; C2-C4-N5-C6 78°; C4-N5-C6-O7 -8°; N5-C6-N8-C9 9°; hydrogen bond O3-H···O7 1.75 Å,0.07
3,O1-C2-O3-H14 -1°; O1-C2-C4-N5 8°; C2-C4-N5-C6 74°; C4-N5-C6-O7 17°; N5-C6-N8-C9 12°,0.47
4,O1-C2-O3-H14 -1°; O1-C2-C4-N5 9°; C2-C4-N5-C6 77°; C4-N5-C6-O7 12°; N5-C6-N8-C9 -15°,0.58
5,O1-C2-O3-H14 0°; O1-C2-C4-N5 10°; C2-C4-N5-C6 80°; C4-N5-C6-O7 14°; N5-C6-N8-C9 -176°,0.95

**O=C(O)NC(=O)NC(=O)O**

conformer,shape,relative energy (kcal/mol)
1,O1-C2-O3-H11 180°; O1-C2-N4-C5 180°; C2-N4-C5-O6 0°; N4-C5-N7-C8 1°; C5-N7-C8-O9 0°; hydrogen bond O3-H···O6 1.71 Å; hydrogen bond N4-H···O9 1.93 Å,0.00
2,O1-C2-O3-H11 180°; O1-C2-N4-C5 -179°; C2-N4-C5-O6 -1°; N4-C5-N7-C8 0°; C5-N7-C8-O9 -179°; hydrogen bond O3-H···O6 1.70 Å,3.84
3,O1-C2-O3-H11 -180°; O1-C2-N4-C5 180°; C2-N4-C5-O6 0°; N4-C5-N7-C8 -180°; C5-N7-C8-O9 -180°; hydrogen bond O3-H···O6 1.73 Å; hydrogen bond O10-H···O6 1.73 Å,4.42
4,O1-C2-O3-H11 0°; O1-C2-N4-C5 -1°; C2-N4-C5-O6 0°; N4-C5-N7-C8 -1°; C5-N7-C8-O9 0°; hydrogen bond N4-H···O9 1.89 Å,5.14
5,O1-C2-O3-H11 -180°; O1-C2-N4-C5 180°; C2-N4-C5-O6 0°; N4-C5-N7-C8 0°; C5-N7-C8-O9 0°; hydrogen bond O3-H···O6 1.71 Å; hydrogen bond N4-H···O9 1.91 Å,7.58

**O=C(O)NC(=O)NCCO**

conformer,shape,relative energy (kcal/mol)
1,O1-C2-O3-H11 0°; O1-C2-N4-C5 0°; C2-N4-C5-O6 179°; N4-C5-N7-C8 175°; C5-N7-C8-C9 65°; hydrogen bond N7-H···O1 1.92 Å; hydrogen bond O10-H···O6 1.89 Å,0.00
2,O1-C2-O3-H11 0°; O1-C2-N4-C5 -1°; C2-N4-C5-O6 -178°; N4-C5-N7-C8 -178°; C5-N7-C8-C9 -83°; hydrogen bond N7-H···O1 1.94 Å,1.10
3,O1-C2-O3-H11 0°; O1-C2-N4-C5 -1°; C2-N4-C5-O6 -180°; N4-C5-N7-C8 178°; C5-N7-C8-C9 150°; hydrogen bond N7-H···O1 1.97 Å,1.70
4,O1-C2-O3-H11 0°; O1-C2-N4-C5 0°; C2-N4-C5-O6 178°; N4-C5-N7-C8 177°; C5-N7-C8-C9 156°; hydrogen bond N7-H···O1 1.97 Å,2.10
5,O1-C2-O3-H11 179°; O1-C2-N4-C5 -179°; C2-N4-C5-O6 0°; N4-C5-N7-C8 177°; C5-N7-C8-C9 144°; hydrogen bond O3-H···O6 1.67 Å,2.59

**O=C(O)NC(=O)NCO**

conformer,shape,relative energy (kcal/mol)
1,O1-C2-O3-H10 -1°; O1-C2-N4-C5 0°; C2-N4-C5-O6 177°; N4-C5-N7-C8 176°; C5-N7-C8-O9 -65°; hydrogen bond N7-H···O1 1.96 Å,0.00
2,O1-C2-O3-H10 179°; O1-C2-N4-C5 -180°; C2-N4-C5-O6 1°; N4-C5-N7-C8 173°; C5-N7-C8-O9 -67°; hydrogen bond O3-H···O6 1.69 Å,2.44
3,O1-C2-O3-H10 -177°; O1-C2-N4-C5 178°; C2-N4-C5-O6 -1°; N4-C5-N7-C8 -19°; C5-N7-C8-O9 71°; hydrogen bond O3-H···O6 1.68 Å; hydrogen bond N4-H···O9 2.15 Å,3.66

**O=C(O)NC(=O)NCc1ccccc1**

conformer,shape,relative energy (kcal/mol)
1,O1-C2-O3-H15 0°; O1-C2-N4-C5 0°; C2-N4-C5-O6 -179°; N4-C5-N7-C8 -176°; C5-N7-C8-C9 90°; hydrogen bond N7-H···O1 1.94 Å,0.00
2,O1-C2-O3-H15 0°; O1-C2-N4-C5 -2°; C2-N4-C5-O6 -177°; N4-C5-N7-C8 -174°; C5-N7-C8-C9 89°; hydrogen bond N7-H···O1 1.94 Å,0.01
3,O1-C2-O3-H15 0°; O1-C2-N4-C5 1°; C2-N4-C5-O6 178°; N4-C5-N7-C8 179°; C5-N7-C8-C9 163°; hydrogen bond N7-H···O1 1.96 Å,0.94
4,O1-C2-O3-H15 178°; O1-C2-N4-C5 -178°; C2-N4-C5-O6 1°; N4-C5-N7-C8 13°; C5-N7-C8-C9 -73°; hydrogen bond O3-H···O6 1.66 Å,2.61

**O=CNC(=O)NC1CC1**

conformer,shape,relative energy (kcal/mol)
1,O1-C2-N3-C4 1°; C2-N3-C4-O5 177°; N3-C4-N6-C7 177°; C4-N6-C7-C8 75°; hydrogen bond N6-H···O1 1.93 Å,0.00
2,O1-C2-N3-C4 0°; C2-N3-C4-O5 -180°; N3-C4-N6-C7 180°; C4-N6-C7-C8 -37°; hydrogen bond N6-H···O1 1.90 Å,2.01
3,O1-C2-N3-C4 178°; C2-N3-C4-O5 0°; N3-C4-N6-C7 -14°; C4-N6-C7-C8 78°,2.51
4,O1-C2-N3-C4 -178°; C2-N3-C4-O5 3°; N3-C4-N6-C7 174°; C4-N6-C7-C8 79°,4.00